Acidities (computed, isolated molecules, 298.15 K, machine-learned potential, ±0.5 kcal/mol)

**NCn1c(O)nnc1S(N)(=O)=O**

| ion formed | atom | deprotonation enthalpy (kcal/mol) |
| --- | --- | --- |
| NCn1c([O-])nnc1S(N)(=O)=O | O | 320.4 |
| [NH-]S(=O)(=O)c1nnc(O)n1CN | N | 332.2 |

**NCn1ccc(COCO)c1**

| ion formed | atom | deprotonation enthalpy (kcal/mol) |
| --- | --- | --- |
| NCn1ccc(COC[O-])c1 | O | 364.9 |